# Calculated bond dissociation enthalpy by substituent (gas phase, 298.15 K, ±0.4 kcal/mol)

substituent: molecule; product; bond dissociation enthalpy (kcal/mol)
dimethylphosphino: C[SiH2]P(C)C; C[SiH]P(C)C + [H]; 91.4
methylsulfonyl: C[SiH2]S(C)(=O)=O; C[SiH]S(C)(=O)=O + [H]; 92.1
ethynyl: C#C[SiH2]C; C#C[SiH]C + [H]; 92.1
chloromethyl: C[SiH2]CCl; C[SiH]CCl + [H]; 93.0
hydroxy: C[SiH2]O; C[SiH]O + [H]; 93.4
aminomethyl: C[SiH2]CN; C[SiH]CN + [H]; 93.6
propargyl: C#CC[SiH2]C; C#CC[SiH]C + [H]; 93.6
fluoro: C[SiH2]F; C[SiH]F + [H]; 95.2